**Computed reaction energies (gas phase, 298.15 K, ±0.4 to 0.9 kcal/mol)**

reaction	type	heat of reaction (kcal/mol)	ΔG (kcal/mol)
CC(C)c1cccc(C(=O)OCO)c1 + nitric acid, O[N+](=O)[O-] → CC(C)c1cc(C(=O)OCO)cc([N+](=O)[O-])c1 + water, O	nitration of the aromatic ring with nitric acid	-29.8	-28.3
CC(C)c1cccc(C(=O)OCO)c1 + chlorine, ClCl → CC(C)c1cccc(C(=O)OC(O)Cl)c1 + hydrogen chloride, Cl	chlorination of a saturated carbon	-29.9	-28.9
N#Cc1ccc(OO)cc1 + dimethyl sulfide, CSC → N#Cc1ccc(O)cc1 + dimethyl sulfoxide, CS(C)=O	oxidation of dimethyl sulfide by the hydroperoxide	-49.2	-48.2
N#Cc1ccc(OO)cc1 + chlorine, ClCl → N#Cc1ccc(OO)c(Cl)c1 + hydrogen chloride, Cl	chlorination of the aromatic ring	-26.0	-25.5
COP(OC)OCc1ccc(N)cc1 + chlorine, ClCl → COP(OC)OCc1ccc(N)cc1Cl + hydrogen chloride, Cl	chlorination of the aromatic ring	-29.1	-28.0
COP(OC)OCc1ccc(N)cc1 + methane, C → trimethyl phosphite, COP(OC)OC + Cc1ccc(N)cc1	exchange of groups with methane	6.1	2.1
CC(=O)c1ccc2nc(C3CC3)[nH]c2c1 + methane, C → acetaldehyde, CC=O + Cc1ccc2nc(C3CC3)[nH]c2c1	exchange of groups with methane	12.1	9.0
CC(=O)c1ccc2nc(C3CC3)[nH]c2c1 + hydrogen, [H][H] → CCCc1nc2ccc(C(C)=O)cc2[nH]1	opening of the three-membered ring with hydrogen	-34.9	-27.0
CC(C)(C)CC=CCS(C)(=O)=O + methane, C → isobutane, CC(C)C + CCC=CCS(C)(=O)=O	exchange of groups with methane	5.3	2.8
CC(C)(C)CC=CCS(C)(=O)=O + hydrogen chloride, Cl → CC(C)(C)CC(Cl)CCS(C)(=O)=O	addition of hydrogen chloride to the C=C bond	-12.9	-1.5
CCC(Cl)CC#N + methane, C → acetonitrile, CC#N + CCC(C)Cl	exchange of groups with methane	0.3	-0.8
CCC(Cl)CC#N + methane, C → propane, CCC + N#CCCCl	exchange of groups with methane	6.8	5.0
COC(=N)CO + chlorine, ClCl → COC(=N)C(O)Cl + hydrogen chloride, Cl	chlorination of a saturated carbon	-30.1	-29.6
COC(=N)CO + hydrogen, [H][H] → COC(N)CO	hydrogenation of the C=N bond	-14.0	-5.5
O=C(Cc1ccc(F)cc1)OP(=O)(O)O + methane, C → CCc1ccc(F)cc1 + O=COP(=O)(O)O	exchange of groups with methane	10.2	7.0
O=C(Cc1ccc(F)cc1)OP(=O)(O)O + chlorine, ClCl → O=C(Cc1ccc(F)cc1Cl)OP(=O)(O)O + hydrogen chloride, Cl	chlorination of the aromatic ring	-29.1	-28.3